Computed geometry (isolated molecules, Å, at the energy minimum)

**C1CC[C@@H]2CCNC[C@H]2CNC1, C10H20N2**

32
C10H20N2
C 0.9427 2.5841 -0.4978
H 0.5763 1.4493 1.6848
N 1.6019 1.3300 -0.1536
H -0.7987 3.4332 -1.3295
C 1.1725 0.7345 1.1138
H -2.3291 0.1528 0.9203
H -0.5055 1.7970 -1.8794
C -0.4912 2.4398 -0.9965
H -2.4873 0.2561 -0.8153
H -0.0903 -0.2654 -1.1022
C -1.4970 1.9364 0.0465
H -0.5688 -3.9746 -0.7365
H 1.4507 -3.7112 0.4283
C 0.4047 -0.5806 0.9348
H -2.4499 2.4451 -0.1100
N 0.7547 -2.9847 0.5287
C -0.6314 -0.5445 -0.1926
H 2.1087 -1.7558 1.5131
H 0.4081 -2.7466 -1.5586
H 2.5968 1.4887 -0.1316
H 2.0542 0.5224 1.7246
H 1.5351 3.0511 -1.2860
H -1.8879 -1.9271 -1.2674
H -1.1674 2.2436 1.0401
H 0.9336 3.2799 0.3564
C -1.7898 0.4319 0.0094
H -0.1084 -0.8118 1.8754
H 1.9942 -1.4204 -0.2238
C -1.2134 -1.9439 -0.4082
C 1.4149 -1.6950 0.6727
C -0.1308 -2.9827 -0.6270
H -1.8021 -2.2315 0.4673

Rotational constants (GHz): 1.581, 0.699, 0.557

**C#C/C(CCl)=N\O, C4H4ClNO**

11
C4H4ClNO
C 0.6046 1.4450 0.3850
H -3.0172 -0.5964 -0.2203
H -0.0792 2.2540 0.6151
O -2.0918 -0.8532 -0.2182
C 1.1369 -2.0442 -0.2960
C -0.1731 0.2061 0.0853
H 1.2978 1.2818 1.2044
Cl 1.5842 1.9360 -1.0250
C 0.5145 -1.0251 -0.1288
N -1.4504 0.3433 0.0495
H 1.6739 -2.9473 -0.4510

Rotational constants (GHz): 3.288, 1.443, 1.093

**NN[C@@H]1CC[C@@](OCC=O)(C(=O)O[C@@H](NN)C(N)=O)[C@@H](NO)C1, C11H22N6O6**

45
C11H22N6O6
C -2.9869 -0.3259 1.4373
H -2.5403 0.2062 -2.1613
C 1.5482 2.4652 0.7249
N -0.1614 4.1042 0.2087
H -2.9321 0.7517 1.2989
C 0.4155 -1.5666 0.7965
C -1.1823 -0.6325 -0.9373
H 0.4932 0.1958 -1.9907
C -0.2248 0.8754 0.8949
H 3.1958 2.4016 -0.4099
O -1.7064 -0.9339 1.4443
H -0.4995 -0.9052 -2.9440
O -1.4005 1.6384 -1.5172
N -2.1382 0.4319 -1.2565
N 2.9397 2.4156 0.5699
H -0.6167 3.7678 1.0391
N 3.5203 1.3944 1.3645
C 0.9193 -1.8786 -1.6584
O 0.9451 1.1771 0.3336
H -0.5823 4.8160 -0.3605
H -0.5233 -3.2573 -1.2087
H -1.7909 -1.5434 -0.9658
H -1.8086 2.2722 -0.9219
O -4.7657 -0.4477 3.0254
H -3.6351 -0.7422 0.6658
C -3.5912 -0.5902 2.7937
H 3.5614 0.5174 0.8586
H 1.7291 -1.8592 -2.3876
O -0.8234 1.6192 1.6387
H -2.8754 -0.9085 3.5711
C -0.0513 -0.7462 -1.9613
H 2.1626 -2.5137 -0.0148
C 1.5054 -1.6789 -0.2621
H 1.1747 -4.5716 -0.7167
H 2.1177 -0.7794 -0.2734
H 1.2852 2.6276 1.7653
H 0.8684 -5.0012 -2.2630
H -0.1065 -2.5215 0.8915
H 0.8430 -1.3574 1.7777
N 0.2494 -3.1633 -1.8580
N 1.1737 -4.2394 -1.6748
C -0.7015 -0.5369 0.5279
O 1.5481 3.8122 -1.2568
C 0.9862 3.5325 -0.2179
H 4.4623 1.6784 1.5899

Rotational constants (GHz): 0.270, 0.226, 0.161

**NN[C@@H]1CC[C@@](OCC=O)(C(=O)O[C@@H](NN)C(N)=O)[C@H](NO)C1, C11H22N6O6**

45
C11H22N6O6
C -0.1153 0.9797 1.2021
H -0.3790 -2.7119 -0.4076
O -1.9045 -1.7035 0.2099
H -3.8802 0.4095 4.2989
N -4.1110 0.8812 0.4515
N 3.1463 -0.0292 -4.5220
C 2.0544 -2.5290 1.7556
H 2.2865 -0.7285 2.8237
H 3.1851 0.3381 -1.1938
H -1.8554 2.5690 2.1239
C 2.3502 0.8067 -1.7185
H -0.7393 -0.2567 -1.2052
H 0.8672 0.2456 -3.1682
C 0.7986 0.2774 0.1975
H -3.2666 2.7295 0.2467
N 2.5371 -0.8928 -3.5679
C -2.6372 0.6426 2.7310
N -3.4958 2.0594 0.9736
H 3.2884 -1.3633 -3.0792
H 1.8705 2.1119 -0.0572
N -0.4820 -1.8513 0.1163
O -2.1027 -0.4488 2.7689
H 0.5206 -2.0320 -2.3573
C -2.3036 1.6922 1.6582
C 1.0537 -1.3247 -1.7196
C 0.0812 -0.7618 -0.6883
H 3.3380 0.8872 -4.1301
H -5.0444 1.1203 0.1535
C 1.6762 -1.0940 1.9910
H 2.4912 0.0925 -5.2814
H -3.5875 0.5038 -0.3319
O 0.2451 1.4180 2.2611
H 2.7500 1.6252 -2.3203
H -2.0290 -1.3980 1.1196
H 0.6390 -1.0855 2.3279
H 1.8840 -3.1727 2.6398
O 2.5190 -2.9823 0.7404
C 1.3761 1.3820 -0.6984
H 1.8472 -1.8673 -1.2010
N -3.5261 1.0827 3.6432
O 1.9111 -0.2625 0.8789
O -1.3705 1.1278 0.7304
C 1.6660 -0.2404 -2.5948
H -4.1011 1.8712 3.4068
H 0.5485 1.8827 -1.2081

Rotational constants (GHz): 0.428, 0.173, 0.152